Enthalpies of homolysis (computed, gas phase, 298.15 K, ±1.9 kJ/mol):

NC(=O)c1ccc(N)s1

| bond | radicals formed | enthalpy of homolysis (kJ/mol) |
| --- | --- | --- |
| N-H | [NH]c1ccc(C(N)=O)s1 + hydrogen atom ([H]) | 341.5 |
| C-N | amino radical ([NH2]) + Nc1ccc([C]=O)s1 | 399.7 |
| C-N | NC(=O)c1cc[c]s1 + amino radical ([NH2]) | 443.7 |
| C-C | N[C]=O + Nc1cc[c]s1 | 448.2 |
| N-H | [NH]C(=O)c1ccc(N)s1 + hydrogen atom ([H]) | 456.6 |
| C-H | NC(=O)c1[c]cc(N)s1 + hydrogen atom ([H]) | 477.0 |
| C-H | NC(=O)c1c[c]c(N)s1 + hydrogen atom ([H]) | 486.1 |

[SiH3]n1cccc1

| bond | radicals formed | enthalpy of homolysis (kJ/mol) |
| --- | --- | --- |
| Si-H | [SiH2]n1cccc1 + hydrogen atom ([H]) | 383.2 |
| N-Si | [SiH3] + C1=C[N]C=C1 | 386.1 |
| C-H | [SiH3]n1[c]ccc1 + hydrogen atom ([H]) | 498.3 |
| C-H | [SiH3]n1c[c]cc1 + hydrogen atom ([H]) | 498.5 |

OCc1ccc(F)cn1

| bond | radicals formed | enthalpy of homolysis (kJ/mol) |
| --- | --- | --- |
| C-H | O[CH]c1ccc(F)cn1 + hydrogen atom ([H]) | 334.3 |
| C-O | hydroxyl radical ([OH]) + [CH2]c1ccc(F)cn1 | 352.5 |
| C-C | [CH2]O + Fc1cc[c]nc1 | 411.1 |
| O-H | [O]Cc1ccc(F)cn1 + hydrogen atom ([H]) | 443.6 |
| C-H | OCc1ccc(F)[c]n1 + hydrogen atom ([H]) | 458.3 |
| C-H | OCc1[c]cc(F)cn1 + hydrogen atom ([H]) | 473.8 |
| C-H | OCc1c[c]c(F)cn1 + hydrogen atom ([H]) | 480.6 |
| C-F | OCc1cc[c]cn1 + fluorine atom ([F]) | 525.6 |

O=C(CBr)CC1CC1

| bond | radicals formed | enthalpy of homolysis (kJ/mol) |
| --- | --- | --- |
| C-Br | [CH2]C(=O)CC1CC1 + bromine atom ([Br]) | 263.9 |
| C-C | O=[C]CBr + [CH2]C1CC1 | 337.0 |
| C-C | O=[C]CC1CC1 + [CH2]Br | 340.2 |
| C-H | O=C([CH]C1CC1)CBr + hydrogen atom ([H]) | 365.4 |
| C-H | O=C([CH]Br)CC1CC1 + hydrogen atom ([H]) | 382.6 |
| C-C | [CH2]C(=O)CBr + [CH]1CC1 | 387.4 |
| C-H | O=C(CBr)C[C]1CC1 + hydrogen atom ([H]) | 444.9 |
| C-H | O=C(CBr)CC1[CH]C1 + hydrogen atom ([H]) | 456.0 |

COCC(C)C(C)C

| bond | radicals formed | enthalpy of homolysis (kJ/mol) |
| --- | --- | --- |
| C-O | methyl radical ([CH3]) + CC(C)C(C)C[O] | 348.6 |
| C-C | [CH2]OC + C[CH]C(C)C | 352.3 |
| C-O | methoxy radical (C[O]) + [CH2]C(C)C(C)C | 358.6 |
| C-C | C[CH]COC + isopropyl radical (C[CH]C) | 358.9 |
| C-C | C[CH]C(C)COC + methyl radical ([CH3]) | 364.7 |
| C-C | COC[CH]C(C)C + methyl radical ([CH3]) | 369.3 |
| C-H | CO[CH]C(C)C(C)C + hydrogen atom ([H]) | 397.0 |
| C-H | [CH2]OCC(C)C(C)C + hydrogen atom ([H]) | 401.8 |
| C-H | COCC(C)[C](C)C + hydrogen atom ([H]) | 402.1 |
| C-H | COC[C](C)C(C)C + hydrogen atom ([H]) | 406.6 |
| C-H | [CH2]C(C)C(C)COC + hydrogen atom ([H]) | 423.5 |
| C-H | [CH2]C(COC)C(C)C + hydrogen atom ([H]) | 423.6 |

N#CCC=CCC(=O)O

| bond | radicals formed | enthalpy of homolysis (kJ/mol) |
| --- | --- | --- |
| C-C | [CH2]C=CCC#N + O=[C]O | 324.6 |
| C-H | N#C[CH]C=CCC(=O)O + hydrogen atom ([H]) | 341.2 |
| C-H | N#CCC=C[CH]C(=O)O + hydrogen atom ([H]) | 344.6 |
| C-C | [CH2]C#N + [CH]=CCC(=O)O | 392.8 |
| C-C | [CH]=CCC#N + [CH2]C(=O)O | 408.2 |
| C-C | [C]#N + [CH2]C=CCC(=O)O | 441.2 |
| C-O | N#CCC=CC[C]=O + hydroxyl radical ([OH]) | 457.2 |
| O-H | N#CCC=CCC([O])=O + hydrogen atom ([H]) | 460.1 |
| C-H | N#CCC=[C]CC(=O)O + hydrogen atom ([H]) | 460.8 |
| C-H | N#CC[C]=CCC(=O)O + hydrogen atom ([H]) | 462.7 |

OCc1ccncn1

| bond | radicals formed | enthalpy of homolysis (kJ/mol) |
| --- | --- | --- |
| C-H | O[CH]c1ccncn1 + hydrogen atom ([H]) | 330.9 |
| C-O | hydroxyl radical ([OH]) + [CH2]c1ccncn1 | 356.1 |
| C-C | [CH2]O + [c]1ccncn1 | 407.2 |
| O-H | [O]Cc1ccncn1 + hydrogen atom ([H]) | 445.4 |
| C-H | OCc1c[c]ncn1 + hydrogen atom ([H]) | 450.0 |
| C-H | OCc1ccn[c]n1 + hydrogen atom ([H]) | 457.0 |
| C-H | OCc1[c]cncn1 + hydrogen atom ([H]) | 478.1 |